Relaxed molecules, computed positions (Å). Atoms in no particular order

{"atoms": ["H", "F", "C", "C", "H", "C", "C", "H", "O", "H", "O", "O", "H", "H", "H", "C"],
 "positions": [[-2.366, -0.749, -0.583], [3.373, 0.643, -1.582], [2.353, 0.245, -0.804], [-1.872, -0.705, 0.387], [0.017, -1.435, -0.308], [-0.059, 0.684, -0.599], [-0.376, -0.555, 0.208], [1.281, 1.929, -1.653], [0.158, -0.475, 1.52], [1.114, -0.567, 1.434], [-2.412, 0.404, 1.074], [2.514, -0.647, -0.03], [-0.894, 1.338, -0.818], [-2.068, -1.638, 0.923], [-1.912, 0.49, 1.891], [1.148, 1.038, -1.06]]}

Bonds of each atom but hydrogen, with their lengths:
F2: C3 1.343
C3: F2 1.343, O12 1.192, C16 1.465
C4: H1 1.089, C7 1.514, O11 1.412, H14 1.094
C6: C7 1.512, H13 1.083, C16 1.340
C7: C4 1.514, H5 1.093, C6 1.512, O9 1.419
O9: C7 1.419, H10 0.964
O11: C4 1.412, H15 0.962
O12: C3 1.192
C16: C3 1.465, C6 1.340, H8 1.079

Double bonds: C3=O12, C6=C16

SMILES: O=C(F)/C=C\[C@@H](O)CO

Atoms in the order of the SMILES: O12, C3, F2, C16, C6, C7, O9, C4, O11

---

{"atoms": ["S", "H", "C", "H", "H", "H", "H", "O", "H", "C", "H", "C", "H", "C", "C", "C", "H", "C", "C", "H", "H", "C", "C", "H", "O", "B", "C", "H"],
 "positions": [[-1.206, -0.863, 1.457], [-1.001, 1.041, -0.022], [1.815, -0.586, 0.316], [3.896, 0.956, -1.871], [-2.279, 1.477, 2.725], [-0.003, -0.685, -2.538], [1.749, -0.86, 1.361], [-2.545, 4.233, 1.994], [2.001, 0.476, -3.391], [2.945, 0.061, -0.165], [-2.817, 3.951, 2.865], [-0.16, -3.032, 0.297], [-1.24, -1.591, -0.826], [0.745, -0.864, -0.537], [-0.811, -4.072, -0.218], [-0.475, -1.606, -0.049], [-1.715, 4.455, -0.216], [1.955, 0.177, -2.353], [3.019, 0.444, -1.501], [-1.624, -3.934, -0.92], [-0.548, -5.085, 0.048], [-1.376, 0.799, 0.966], [0.825, -0.476, -1.871], [3.766, 0.275, 0.505], [-1.606, 3.522, -0.026], [-2.033, 3.215, 1.233], [-1.922, 1.754, 1.737], [0.65, -3.183, 1.001]]}

Bonds of each atom but hydrogen, with their lengths:
S1: C16 1.832, C22 1.741
C3: H7 1.082, C10 1.388, C14 1.396
O8: H11 0.955, B26 1.370
C10: C3 1.388, C19 1.392, H24 1.081
C12: C15 1.331, C16 1.501, H28 1.084
C14: C3 1.396, C16 1.509, C23 1.392
C15: C12 1.331, H20 1.083, H21 1.080
C16: S1 1.832, C12 1.501, H13 1.090, C14 1.509
C18: H9 1.081, C19 1.389, C23 1.391
C19: H4 1.081, C10 1.392, C18 1.389
C22: S1 1.741, H2 1.084, C27 1.343
C23: H6 1.084, C14 1.392, C18 1.391
O25: H17 0.958, B26 1.364
B26: O8 1.370, O25 1.364, C27 1.549
C27: H5 1.086, C22 1.343, B26 1.549

Double bonds: C12=C15, C22=C27
Aromatic bonds: C3:C10, C3:C14, C10:C19, C14:C23, C18:C19, C18:C23

SMILES: C=C[C@@H](S/C=C/B(O)O)c1ccccc1

Atoms in the order of the SMILES: C15, C12, C16, S1, C22, C27, B26, O25, O8, C14, C3, C10, C19, C18, C23

---

{"atoms": ["C", "H", "H", "C", "H", "C", "S", "H", "C", "O", "H", "H", "H", "H", "C", "C", "H", "H"],
 "positions": [[-0.04, -0.391, 0.881], [-0.255, -1.802, -1.967], [0.688, 0.627, 2.777], [0.116, -0.973, -2.563], [0.755, -1.126, 1.024], [0.928, 1.523, 0.711], [1.314, 0.007, -1.639], [-0.719, -0.351, -2.879], [-1.37, -1.07, 0.928], [-2.192, -1.019, 0.044], [0.755, 2.585, 0.562], [-1.588, -1.625, 1.859], [0.629, -1.359, -3.44], [-0.658, 0.961, -0.696], [0.27, 0.555, -0.293], [0.158, 0.813, 1.847], [1.998, 1.336, 0.785], [-0.788, 1.307, 2.059]]}

Bonds of each atom but hydrogen, with their lengths:
C1: H5 1.092, C9 1.494, C15 1.539, C16 1.556
C4: H2 1.086, S7 1.803, H8 1.088, H13 1.087
C6: H11 1.086, C15 1.542, C16 1.545, H17 1.089
S7: C4 1.803, C15 1.789
C9: C1 1.494, O10 1.208, H12 1.106
O10: C9 1.208
C15: C1 1.539, C6 1.542, S7 1.789, H14 1.090
C16: C1 1.556, H3 1.086, C6 1.545, H18 1.088

Double bond: C9=O10

SMILES: CS[C@@H]1CC[C@H]1C=O

Atoms in the order of the SMILES: C4, S7, C15, C6, C16, C1, C9, O10